**Reaction enthalpies from bond strengths, calculated (isolated molecules, 298.15 K, bond dissociation enthalpies in kcal/mol, machine-learned potential, ±0.6 kcal/mol)**

CP(C)c1cccc(CS(C)=O)c1 + hydrogen chloride (Cl) -> CS(=O)Cc1cccc(Cl)c1 + CPC; broken C-P in CP(C)c1cccc(CS(C)=O)c1 85.9, Cl-H in hydrogen chloride (Cl) 103.0; formed C-Cl in CS(=O)Cc1cccc(Cl)c1 96.9, P-H in CPC 80.1; ΔH 188.9 - 177.0 = 11.9 kcal/mol

CS(=O)(=O)Cc1cccc(C2CO2)c1 + chlorine (ClCl) -> hydrogen chloride (Cl) + CS(=O)(=O)C(Cl)c1cccc(C2CO2)c1; broken H-C in CS(=O)(=O)Cc1cccc(C2CO2)c1 92.3, Cl-Cl in chlorine (ClCl) 57.8; formed H-Cl in hydrogen chloride (Cl) 103.0, C-Cl in CS(=O)(=O)C(Cl)c1cccc(C2CO2)c1 71.0; ΔH 150.1 - 174.0 = -23.9 kcal/mol

CS(=O)(=O)Cc1cccc(C=[N+]=[N-])c1 + chloromethane (CCl) -> dimethyl sulfone (CS(C)(=O)=O) + [N-]=[N+]=Cc1cccc(CCl)c1; broken S-C in CS(=O)(=O)Cc1cccc(C=[N+]=[N-])c1 61.1, C-Cl in chloromethane (CCl) 83.6; formed S-C in dimethyl sulfone (CS(C)(=O)=O) 72.3, C-Cl in [N-]=[N+]=Cc1cccc(CCl)c1 71.5; ΔH 144.7 - 143.8 = 0.9 kcal/mol